## Acidities, calculated (isolated molecules, 298.15 K, ±0.02 eV)

### O=C(C=CCCO)CC(F)(F)F

| ion formed | atom | deprotonation enthalpy (eV) |
| --- | --- | --- |
| O=C(C=CCCO)[CH-]C(F)(F)F | C | 14.621 |
| O=C(C=CCC[O-])CC(F)(F)F | O | 15.605 |

### CC(=O)C1CC(=O)N(F)C1

| ion formed | atom | deprotonation enthalpy (eV) |
| --- | --- | --- |
| [CH2-]C(=O)C1CC(=O)N(F)C1 | C | 15.164 |
| CC(=O)C1[CH-]C(=O)N(F)C1 | C | 15.166 |
| CC(=O)[C-]1CC(=O)N(F)C1 | C | 15.174 |